## Proton affinities, computed (isolated molecules, 298.15 K, ±1.8 kJ/mol)

### Fc1nnoc1F

| ion formed | atom | proton affinity (kJ/mol) |
| --- | --- | --- |
| Fc1[nH+]noc1F | N | 729.6 |
| Fc1n[nH+]oc1F | N | 718.0 |

### Fc1nnon1

| ion formed | atom | proton affinity (kJ/mol) |
| --- | --- | --- |
| Fc1non[nH+]1 | N | 684.9 |
| Fc1nno[nH+]1 | N | 677.3 |
| Fc1n[nH+]on1 | N | 656.7 |

### Fc1nnsc1F

| ion formed | atom | proton affinity (kJ/mol) |
| --- | --- | --- |
| Fc1[nH+]nsc1F | N | 801.3 |
| Fc1n[nH+]sc1F | N | 790.1 |

### Fc1nonc1F

| ion formed | atom | proton affinity (kJ/mol) |
| --- | --- | --- |
| Fc1no[nH+]c1F | N | 709.8 |

### Fc1nsc(Br)n1

| ion formed | atom | proton affinity (kJ/mol) |
| --- | --- | --- |
| Fc1nsc(Br)[nH+]1 | N | 810.7 |
| Fc1nc(Br)s[nH+]1 | N | 799.2 |

### Fc1nsc(F)n1

| ion formed | atom | proton affinity (kJ/mol) |
| --- | --- | --- |
| Fc1nc(F)s[nH+]1 | N | 781.3 |
| Fc1nsc(F)[nH+]1 | N | 777.1 |

### Fc1nsnc1Br

| ion formed | atom | proton affinity (kJ/mol) |
| --- | --- | --- |
| Fc1ns[nH+]c1Br | N | 787.6 |
| Fc1[nH+]snc1Br | N | 774.8 |

### Fc1nsnc1Cl

| ion formed | atom | proton affinity (kJ/mol) |
| --- | --- | --- |
| Fc1ns[nH+]c1Cl | N | 780.4 |
| Fc1[nH+]snc1Cl | N | 770.0 |

### Fc1onc(Cl)c1Cl

| ion formed | atom | proton affinity (kJ/mol) |
| --- | --- | --- |
| Fc1o[nH+]c(Cl)c1Cl | N | 792.7 |

### Fc1oncc1Cl

| ion formed | atom | proton affinity (kJ/mol) |
| --- | --- | --- |
| Fc1o[nH+]cc1Cl | N | 801.5 |